Computed geometry and vibrations of C=C[C@H](C#CC)N/C=C/[SiH3], C8H13NSi (isolated molecules, Å, at the energy minimum):

23
C=C[C@H](C#CC)N/C=C/[SiH3] C8H13NSi
C 2.8108 1.2332 1.7492
C 1.8251 0.3766 1.9999
C 0.8177 -0.1102 0.9909
C 1.0422 0.4185 -0.3626
C 1.1887 0.8607 -1.4753
C 1.3490 1.3877 -2.8268
N -0.5120 0.1831 1.5020
C -1.6315 -0.3626 0.9102
C -1.6715 -1.3476 -0.0078
Si -3.2756 -2.0166 -0.5996
H 2.9572 1.6437 0.7599
H 3.4932 1.5313 2.5314
H 1.6851 -0.0292 2.9946
H 0.8948 -1.2010 0.9476
H 1.8756 2.3400 -2.8121
H 0.3770 1.5425 -3.2913
H 1.9150 0.6943 -3.4457
H -0.6217 1.1250 1.8398
H -2.5528 0.0604 1.2951
H -0.7385 -1.7311 -0.4060
H -3.4149 -1.8954 -2.0671
H -4.3663 -1.2543 0.0467
H -3.4466 -3.4491 -0.2727

Frequencies (harmonic, cm-1): 3, 37, 68, 92, 98, 136, 142, 154, 226, 243, 279, 323, 343, 399, 478, 522, 562, 622, 636, 665, 668, 796, 816, 865, 951, 955, 958, 982, 986, 990, 1020, 1047, 1057, 1059, 1074, 1185, 1220, 1254, 1314, 1318, 1364, 1366, 1419, 1446, 1492, 1492, 1509, 1660, 1695, 2226, 2235, 2236, 2315, 3024, 3050, 3125, 3125, 3152, 3152, 3158, 3171, 3248, 3607
Zero-point energy: 5.010 eV
Entropy at 298.15 K (vibrations below 60 cm^-1 counted as 60): 479.3 J/(mol K)
Rotational constants (GHz): 1.440, 0.582, 0.434